**Conformers (computed, isolated molecules, atoms numbered as in the SMILES, hydrogens last, ±0.4 kJ/mol)**

CSC[C@](C)(C[C@H](OC#N)C1CCCCC1)c1sccc1F

| conformer | shape | energy above the lowest (kJ/mol) |
| --- | --- | --- |
| 1 | C1-S2-C3-C4 -85°; S2-C3-C4-C5 -59°; C3-C4-C6-C7 179°; C4-C6-C7-O8 -88°; C6-C7-O8-C9 166°; C7 on C11 equatorial | 0.0 |
| 2 | C1-S2-C3-C4 97°; S2-C3-C4-C5 62°; C3-C4-C6-C7 -177°; C4-C6-C7-O8 -84°; C6-C7-O8-C9 -66°; C7 on C11 equatorial | 5.2 |
| 3 | C1-S2-C3-C4 -86°; S2-C3-C4-C5 -59°; C3-C4-C6-C7 168°; C4-C6-C7-O8 -165°; C6-C7-O8-C9 -42°; C7 on C11 equatorial | 7.8 |
| 4 | C1-S2-C3-C4 -99°; S2-C3-C4-C5 -180°; C3-C4-C6-C7 -179°; C4-C6-C7-O8 -74°; C6-C7-O8-C9 167°; C7 on C11 equatorial | 12.5 |
| 5 | C1-S2-C3-C4 101°; S2-C3-C4-C5 -63°; C3-C4-C6-C7 79°; C4-C6-C7-O8 -59°; C6-C7-O8-C9 -68°; C7 on C11 equatorial | 17.4 |

CSC[C@](C)(C[C@@H](OC#N)C1CCCCC1)c1sccc1F

| conformer | shape | energy above the lowest (kJ/mol) |
| --- | --- | --- |
| 1 | C1-S2-C3-C4 -85°; S2-C3-C4-C5 -58°; C3-C4-C6-C7 67°; C4-C6-C7-O8 80°; C6-C7-O8-C9 40°; C7 on C11 equatorial | 0.0 |
| 2 | C1-S2-C3-C4 -174°; S2-C3-C4-C5 -180°; C3-C4-C6-C7 42°; C4-C6-C7-O8 64°; C6-C7-O8-C9 -125°; C7 on C11 equatorial | 0.7 |
| 3 | C1-S2-C3-C4 -179°; S2-C3-C4-C5 172°; C3-C4-C6-C7 48°; C4-C6-C7-O8 79°; C6-C7-O8-C9 -126°; C7 on C11 equatorial | 4.5 |
| 4 | C1-S2-C3-C4 95°; S2-C3-C4-C5 -174°; C3-C4-C6-C7 -167°; C4-C6-C7-O8 180°; C6-C7-O8-C9 -72°; C7 on C11 equatorial | 7.7 |
| 5 | C1-S2-C3-C4 179°; S2-C3-C4-C5 -66°; C3-C4-C6-C7 170°; C4-C6-C7-O8 68°; C6-C7-O8-C9 -168°; C7 on C11 equatorial | 8.2 |

CSC[C@](C)(COC(F)(F)F)S[C@]1(S)c2nsc([N+](=O)[O-])c2[C@H]1O

| conformer | shape | energy above the lowest (kJ/mol) |
| --- | --- | --- |
| 1 | C1-S2-C3-C4 103°; S2-C3-C4-C5 60°; C3-C4-C6-O7 -54°; C4-C6-O7-C8 180°; C6-O7-C8-F9 66° | 0.0 |
| 2 | C1-S2-C3-C4 -103°; S2-C3-C4-C5 -56°; C3-C4-C6-O7 62°; C4-C6-O7-C8 -179°; C6-O7-C8-F9 -59° | 0.1 |
| 3 | C1-S2-C3-C4 -96°; S2-C3-C4-C5 58°; C3-C4-C6-O7 -51°; C4-C6-O7-C8 178°; C6-O7-C8-F9 -61° | 1.8 |
| 4 | C1-S2-C3-C4 -97°; S2-C3-C4-C5 64°; C3-C4-C6-O7 -52°; C4-C6-O7-C8 -179°; C6-O7-C8-F9 60° | 1.9 |
| 5 | C1-S2-C3-C4 -95°; S2-C3-C4-C5 58°; C3-C4-C6-O7 164°; C4-C6-O7-C8 94°; C6-O7-C8-F9 -95° | 2.9 |